Isomers (calculated, isolated molecules, 298.15 K, machine-learned potential, ±0.2 kcal/mol)

C10H18N2

isomer: relative enthalpy (kcal/mol)
CN(/C=C\CC#N)CC(C)(C)C: 3.4
CN(/C=C/CC#N)CC(C)(C)C: 0.0

C15H13ClS

Clc1ccc(/C=C\[C@H]2C[C@@H]2c2cccs2)cc1: 1.2
Clc1ccc(/C=C\[C@H]2C[C@H]2c2cccs2)cc1: 2.0
Clc1ccc(/C=C/[C@H]2C[C@@H]2c2cccs2)cc1: 0.4
Clc1ccc(/C=C/[C@H]2C[C@H]2c2cccs2)cc1: 0.0